Proton affinities (computed, isolated molecules, 298.15 K, ±0.5 kcal/mol):

OC1CCCCC1Cc1ccccc1:

| ion formed | atom | proton affinity (kcal/mol) |
| --- | --- | --- |
| [OH2+]C1CCCCC1Cc1ccccc1 | O | 205.7 |

OC1CCCCC1Cl:

| ion formed | atom | proton affinity (kcal/mol) |
| --- | --- | --- |
| [OH2+]C1CCCCC1Cl | O | 190.6 |